## Reaction energies (computed, isolated molecules, 298.15 K, machine-learned potential, ±0.7 kcal/mol)

reaction                                         type                                                          reaction enthalpy (kcal/mol)  Gibbs energy of reaction (kcal/mol)
NC(=O)C1CCCCC1CCO → C=CC1CCCCC1C(N)=O + O        reverse of the addition of water to the C=C bond              9.3                           -3.1
CC(Cl)C1CCCCC1C(N)=O → C=CC1CCCCC1C(N)=O + Cl    reverse of the addition of hydrogen chloride to the C=C bond  16.4                          5.3
NC(=O)C1CCCCC1CCBr → C=CC1CCCCC1C(N)=O + Br      reverse of the addition of hydrogen bromide to the C=C bond   16.5                          5.0
C=CC1CCCCC1C + NC=O → C=CC1CCCCC1C(N)=O + C      reverse of the exchange of groups with methane                -8.5                          -6.3
C=CC1CCCC(Cl)C1C=C + Cl → C=CC1CCCCC1C=C + ClCl  reverse of the chlorination of a saturated carbon             31.2                          31.1
C=CC1CCCCC1C(C)O → C=CC1CCCCC1C=C + O            reverse of the addition of water to the C=C bond              11.5                          0.4
C=CC1CCCCC1CCBr → C=CC1CCCCC1C=C + Br            reverse of the addition of hydrogen bromide to the C=C bond   17.3                          6.5
C=CC1CCCCC1CC → C=CC1CCCCC1C=C + [H][H]          reverse of the hydrogenation of the C=C bond                  29.7                          21.3